**Geometry (calculated, isolated molecules, Å, at the energy minimum)**

C=C/C=C/[C@H]1C[C@@H]1c1ccncc1, C12H13N:

Rotational constants (GHz): 3.068, 0.286, 0.276

26
C=C/C=C/[C@H]1C[C@@H]1c1ccncc1 C12H13N
H 2.371 -0.090 2.245
C -0.194 0.667 -1.736
H -0.594 -1.092 -2.815
C 1.368 0.448 4.063
C 1.417 0.089 2.722
N 0.237 0.687 4.731
C 0.232 -0.038 2.001
C -0.697 0.244 -0.414
C 0.262 -0.411 0.572
H -0.594 -1.942 -0.781
C -0.866 -1.194 -0.053
C 0.349 0.367 -4.115
H 0.204 1.676 -1.793
C -0.953 0.211 2.694
H -1.811 0.758 4.581
C -0.897 0.564 4.034
H 0.752 -0.002 -6.156
C -0.182 -0.089 -2.843
H -0.051 -1.383 -5.226
H 0.758 1.370 -4.142
H -1.386 0.935 0.057
C 0.352 -0.378 -5.227
H 2.284 0.548 4.631
H -1.917 0.132 2.208
H 1.248 -0.616 0.176
H -1.693 -1.462 0.589

C=C/C=C\[C@H]1C[C@H]1c1ccncc1, C12H13N:

Rotational constants (GHz): 1.528, 0.420, 0.364

26
C=C/C=C\[C@H]1C[C@H]1c1ccncc1 C12H13N
C -3.187 -1.081 0.301
C -0.946 -0.553 -0.657
H 0.386 1.516 1.713
C 1.224 -0.864 0.711
C 2.646 0.715 -0.652
C -0.130 -1.383 0.243
H 1.424 -2.973 0.039
H -2.764 -1.738 1.050
H 3.782 2.202 -1.706
C -4.515 -0.907 0.273
H 1.192 3.765 1.064
C 1.149 1.622 0.954
H -2.747 0.227 -1.359
C -2.283 -0.425 -0.627
H 1.403 -1.747 -1.309
C 1.680 0.497 0.325
H 3.102 -0.116 -1.172
H 1.477 -1.143 1.725
C 3.030 2.018 -0.950
H -0.398 0.009 -1.405
C 1.598 2.882 0.587
C 1.156 -1.979 -0.282
H -0.662 -1.977 0.970
H -5.164 -1.406 0.977
N 2.525 3.099 -0.352
H -4.976 -0.259 -0.461

C=C/C=C\[C@H]1C[C@@H]1c1ccncc1, C12H13N:

Rotational constants (GHz): 1.550, 0.365, 0.335

26
C=C/C=C\[C@H]1C[C@@H]1c1ccncc1 C12H13N
C -2.987 0.864 1.140
C 3.152 -1.031 1.392
C 2.795 0.612 -0.723
H -0.749 -0.651 0.508
H -2.004 0.405 -2.132
C 0.541 -0.311 -1.242
H 2.702 1.294 -1.557
C 3.939 0.632 0.066
H -2.222 0.331 1.691
H -3.675 1.441 -0.823
C -0.809 -0.489 -0.559
H 0.542 0.373 -2.080
N 4.135 -0.169 1.115
H -4.749 2.014 1.304
C 1.974 -1.129 0.666
C -2.896 0.890 -0.309
C -0.244 -1.579 -1.422
C -1.946 0.300 -1.054
H 3.317 -1.679 2.244
H 0.133 -2.467 -0.937
C 1.773 -0.286 -0.428
H 1.230 -1.856 0.961
H -0.710 -1.743 -2.383
C -3.969 1.470 1.819
H -4.012 1.436 2.898
H 4.737 1.329 -0.156

C=CC[C@H]1C[C@H]1/C=C/C, C9H14:

Rotational constants (GHz): 2.053, 0.957, 0.705

23
C=CC[C@H]1C[C@H]1/C=C/C C9H14
C -1.618 -1.155 2.865
C -0.332 -1.079 2.106
C 0.022 -0.057 1.322
H -2.193 -2.036 2.575
H -1.439 -1.229 3.938
C 1.929 1.357 0.299
C -0.970 -0.346 -3.351
H 2.070 0.060 -1.472
H -2.231 -0.274 2.682
H -1.030 -0.856 -1.322
C 1.293 0.014 0.581
C 0.105 1.017 -1.544
C -0.690 -0.142 -2.065
C 1.355 0.561 -0.831
H -0.510 1.603 -0.857
H 1.373 2.228 0.617
H -1.540 -1.205 -3.675
H 1.976 -0.798 0.791
H -0.636 0.346 -4.114
H 0.373 1.680 -2.369
H -0.660 0.783 1.225
H 0.352 -1.916 2.209
H 3.001 1.443 0.390

C=CC[C@H]1C[C@@H]1/C=C/C, C9H14:

Rotational constants (GHz): 2.419, 0.980, 0.756

23
C=CC[C@H]1C[C@@H]1/C=C/C C9H14
C 2.884 0.048 1.982
C 0.173 0.900 -0.687
H 1.187 -0.992 1.029
H -3.812 -0.764 -0.199
H -0.510 1.740 -0.618
H -2.193 -1.262 -2.007
H -2.906 -0.696 2.031
H 3.342 1.035 1.935
C 1.718 -0.046 1.051
C -2.747 -0.610 -0.063
H -0.107 0.893 -2.905
H -0.016 -1.293 -0.727
C -0.458 -0.387 -1.121
C -1.947 -0.445 -1.323
H -2.276 0.468 -1.830
H 2.577 -0.138 3.012
C 0.390 0.382 -2.093
H 1.373 -0.005 -2.320
H -1.205 -0.409 1.367
C -2.257 -0.573 1.176
H 1.842 1.895 0.308
C 1.305 0.951 0.265
H 3.645 -0.693 1.737